Heats of reaction, calculated (gas phase, 298.15 K, machine-learned potential, ±1.8 kJ/mol)

| reaction | type | reaction enthalpy (kJ/mol) | Gibbs energy of reaction (kJ/mol) |
| --- | --- | --- | --- |
| ClCC1C=C1 + Br -> ClCC1CC1Br | addition of hydrogen bromide to the C=C bond | -163.1 | -116.9 |
| ClCC1C=C1 + [H][H] -> ClCC1CC1 | hydrogenation of the C=C bond | -226.2 | -187.4 |